**Calculated enthalpies of isomers (isolated molecules, 298.15 K, machine-learned potential, ±0.014 eV)**

**C8H6FNO2S**

{"isomer": "O=[N+]([O-])CC(=S)c1ccc(F)cc1", "delta_h_relative_to_the_lowest_isomer_listed_ev": 3.644}
{"isomer": "O=[N+]([O-])c1ccc(CC(F)=S)cc1", "delta_h_relative_to_the_lowest_isomer_listed_ev": 3.449}
{"isomer": "CS(=O)(=O)c1cc(F)ccc1C#N", "delta_h_relative_to_the_lowest_isomer_listed_ev": 1.210}
{"isomer": "O=C1NC(=O)[C@@H](c2cccs2)[C@@H]1F", "delta_h_relative_to_the_lowest_isomer_listed_ev": 0.000}

**C17H28ClN3O**

{"isomer": "CC(C)[C@@H]1CC[C@@H](Cl)C[C@@H]([C@H](C)CCc2cn(C=O)nn2)C1", "delta_h_relative_to_the_lowest_isomer_listed_ev": 0.078}
{"isomer": "CC(C)[C@@H]1CC[C@@H](Cl)C[C@H]([C@H](C)CCc2cn(C=O)nn2)C1", "delta_h_relative_to_the_lowest_isomer_listed_ev": 0.035}
{"isomer": "CC(C)[C@@H]1CC[C@@H](Cl)C[C@@H]([C@@H](C)CCc2cn(C=O)nn2)C1", "delta_h_relative_to_the_lowest_isomer_listed_ev": 0.018}
{"isomer": "CC(C)[C@@H]1CC[C@@H](Cl)C[C@H]([C@@H](C)CCc2cn(C=O)nn2)C1", "delta_h_relative_to_the_lowest_isomer_listed_ev": 0.000}

**C16H16BrN3O2**

{"isomer": "CCc1cc(C[C@@H](O)C=O)ccc1/C=C\\c1nncnc1Br", "delta_h_relative_to_the_lowest_isomer_listed_ev": 0.162}
{"isomer": "CCc1cc(C[C@@H](O)C=O)ccc1/C=C/c1nncnc1Br", "delta_h_relative_to_the_lowest_isomer_listed_ev": 0.000}